Isomers of C5H9N5O2S (calculated, isolated molecules, 298.15 K, from a machine-learned potential, ±0.2 kcal/mol):

isomer: enthalpy above the lowest of these (kcal/mol)
- NC[C@@H](CO/C=N/O)c1nnsn1: 0.0
- NC[C@@H](CO/C=N\O)c1nnsn1: 1.4